**Vibrations of C#CCC/C=C\P(C)C, C8H13P, calculated (gas phase, harmonic)**

Frequencies (harmonic, cm-1): 19, 38, 71, 127, 156, 197, 207, 217, 239, 292, 298, 336, 446, 516, 567, 642, 649, 687, 723, 725, 743, 828, 831, 863, 892, 926, 968, 1003, 1024, 1037, 1080, 1192, 1226, 1280, 1314, 1328, 1347, 1359, 1403, 1466, 1468, 1477, 1481, 1483, 1489, 1665, 2174, 3024, 3026, 3041, 3049, 3092, 3096, 3109, 3112, 3112, 3129, 3130, 3143, 3464
Zero-point energy: 115.8 kcal/mol
Entropy at 298.15 K (vibrations below 60 cm^-1 counted as 60): 448.2 J/(mol K)
Rotational constants (GHz): 3.445, 0.527, 0.517